**Bonds broken and formed, computed (isolated molecules, 298.15 K, bond dissociation enthalpies in kJ/mol, machine-learned potential, ±2 kJ/mol)**

CC(C)CC=CC(=O)CC(F)(F)F + water (O) → OCC(F)(F)F + CC(C)CC=CC=O: ΔH 67 kJ/mol
  broken: C-C in CC(C)CC=CC(=O)CC(F)(F)F 347, O-H in water (O) 496
  formed: C-O in OCC(F)(F)F 398, C-H in CC(C)CC=CC=O 378